Conformers, calculated (isolated molecules, atoms numbered as in the SMILES, hydrogens last, from a machine-learned potential, ±0.1 kcal/mol)

C=C(CO/C=C\C1CC1)C(C)=O

| conformer | shape | energy above the lowest (kcal/mol) |
| --- | --- | --- |
| 1 | C1-C2-C3-O4 2°; C2-C3-O4-C5 81°; C3-O4-C5-C6 -157°; C5-C6-C7-C8 -147°; C1-C2-C10-C11 0° | 0.00 |
| 2 | C1-C2-C3-O4 -1°; C2-C3-O4-C5 -179°; C3-O4-C5-C6 -171°; C5-C6-C7-C8 148°; C1-C2-C10-C11 -1° | 0.45 |
| 3 | C1-C2-C3-O4 -1°; C2-C3-O4-C5 -179°; C3-O4-C5-C6 -176°; C5-C6-C7-C8 116°; C1-C2-C10-C11 0° | 1.80 |
| 4 | C1-C2-C3-O4 3°; C2-C3-O4-C5 82°; C3-O4-C5-C6 -165°; C5-C6-C7-C8 -110°; C1-C2-C10-C11 0° | 1.84 |
| 5 | C1-C2-C3-O4 3°; C2-C3-O4-C5 88°; C3-O4-C5-C6 -5°; C5-C6-C7-C8 110°; C1-C2-C10-C11 2° | 3.25 |

C=C(CO/C=C/C1CC1)C(F)F

| conformer | shape | energy above the lowest (kcal/mol) |
| --- | --- | --- |
| 1 | C1-C2-C3-O4 1°; C2-C3-O4-C5 -179°; C3-O4-C5-C6 -1°; C5-C6-C7-C8 101°; C1-C2-C10-F11 122° | 0.00 |
| 2 | C1-C2-C3-O4 -8°; C2-C3-O4-C5 -81°; C3-O4-C5-C6 4°; C5-C6-C7-C8 100°; C1-C2-C10-F11 117° | 0.45 |
| 3 | C1-C2-C3-O4 6°; C2-C3-O4-C5 82°; C3-O4-C5-C6 -6°; C5-C6-C7-C8 31°; C1-C2-C10-F11 -121° | 1.80 |
| 4 | C1-C2-C3-O4 -3°; C2-C3-O4-C5 174°; C3-O4-C5-C6 156°; C5-C6-C7-C8 -26°; C1-C2-C10-F11 121° | 1.96 |
| 5 | C1-C2-C3-O4 -115°; C2-C3-O4-C5 -176°; C3-O4-C5-C6 -2°; C5-C6-C7-C8 -102°; C1-C2-C10-F11 113° | 2.15 |